**Isomers, computed (isolated molecules, 298.15 K, machine-learned potential, ±0.011 eV)**

C19H29NO2SSi:

{"isomer": "C[C@H]1C[C@H](C[Si](C)(C)C)S[C@H](C(=O)c2ccccc2)C[C@@H]1C(N)=O", "delta_h_relative_to_the_lowest_isomer_listed_ev": 0.200}
{"isomer": "C[C@H]1C[C@@H](C[Si](C)(C)C)S[C@H](C(=O)c2ccccc2)C[C@H]1C(N)=O", "delta_h_relative_to_the_lowest_isomer_listed_ev": 0.120}
{"isomer": "C[C@H]1C[C@H](C[Si](C)(C)C)S[C@@H](C(=O)c2ccccc2)C[C@H]1C(N)=O", "delta_h_relative_to_the_lowest_isomer_listed_ev": 0.066}
{"isomer": "C[C@H]1C[C@H](C[Si](C)(C)C)S[C@H](C(=O)c2ccccc2)C[C@H]1C(N)=O", "delta_h_relative_to_the_lowest_isomer_listed_ev": 0.000}

C10H7N5S:

{"isomer": "C(=N/c1cccc2nsnc12)/c1ncc[nH]1", "delta_h_relative_to_the_lowest_isomer_listed_ev": 0.197}
{"isomer": "C(=N\\c1cccc2nsnc12)/c1ncc[nH]1", "delta_h_relative_to_the_lowest_isomer_listed_ev": 0.000}

C7H14O2:

{"isomer": "CC(C)[C@H]1CO[C@@H](O)C1", "delta_h_relative_to_the_lowest_isomer_listed_ev": 0.017}
{"isomer": "CC(C)[C@H]1CO[C@H](O)C1", "delta_h_relative_to_the_lowest_isomer_listed_ev": 0.000}